Calculated positions (Å), relaxed molecules. Atoms in the order of the SMILES, hydrogens last

20
C7H9NO3
C -2.538 1.112 1.837
C -1.887 0.540 0.662
C -1.355 0.065 -0.309
C -0.698 -0.517 -1.476
C 0.769 -0.193 -1.552
N 1.493 -0.231 -2.594
O 0.729 -0.618 -3.704
O 1.413 0.253 -0.421
C 1.460 -0.643 0.610
C 1.967 0.018 1.850
O 1.125 -1.787 0.488
H -2.102 2.078 2.088
H -2.430 0.454 2.697
H -3.600 1.259 1.653
H -0.802 -1.604 -1.462
H -1.160 -0.165 -2.397
H 1.379 -0.590 -4.410
H 1.213 0.724 2.197
H 2.873 0.576 1.631
H 2.150 -0.732 2.610

Bonds of each atom but hydrogen, with their lengths:
C1: C2 1.460, H12 1.089, H13 1.088, H14 1.088
C2: C1 1.460, C3 1.205
C3: C2 1.205, C4 1.460
C4: C3 1.460, C5 1.504, H15 1.092, H16 1.089
C5: C4 1.504, N6 1.269, O8 1.376
N6: C5 1.269, O7 1.402
O7: N6 1.402, H17 0.960
O8: C5 1.376, C9 1.367
C9: O8 1.367, C10 1.494, O11 1.198
C10: C9 1.494, H18 1.090, H19 1.086, H20 1.083
O11: C9 1.198

Double bonds: C5=N6, C9=O11
Triple bond: C2#C3

C5=N6 E: O8 and O7 on opposite sides

SMILES: CC#CC/C(=N\O)OC(C)=O


22
C8H11NO2
C -1.389 1.126 -2.417
C -0.924 -0.159 -1.899
C -0.545 -1.222 -1.475
C -0.028 -2.475 -0.929
C 1.224 -2.236 -0.096
O 2.277 -2.778 -0.318
N 1.013 -1.396 1.008
C 1.380 -0.184 0.944
C 1.203 0.752 2.103
O 0.559 1.941 1.701
C -0.820 1.736 1.455
H -1.242 1.182 -3.493
H -0.840 1.944 -1.955
H -2.448 1.265 -2.208
H 0.236 -3.172 -1.721
H -0.779 -2.941 -0.289
H 1.831 0.242 0.045
H 0.654 0.242 2.898
H 2.184 1.045 2.476
H -1.230 2.692 1.146
H -1.329 1.399 2.361
H -0.984 0.997 0.666

Bonds of each atom but hydrogen, with their lengths:
C1: C2 1.461, H12 1.087, H13 1.088, H14 1.088
C2: C1 1.461, C3 1.206
C3: C2 1.206, C4 1.461
C4: C3 1.461, C5 1.523, H15 1.088, H16 1.091
C5: C4 1.523, O6 1.205, N7 1.403
O6: C5 1.205
N7: C5 1.403, C8 1.268
C8: N7 1.268, C9 1.500, H17 1.092
C9: C8 1.500, O10 1.411, H18 1.092, H19 1.090
O10: C9 1.411, C11 1.416
C11: O10 1.416, H20 1.085, H21 1.092, H22 1.093

Double bonds: C5=O6, N7=C8
Triple bond: C2#C3

N7=C8 E: C5 and C9 on opposite sides

SMILES: CC#CCC(=O)/N=C/COC


30
C11H16O3
C 1.323 -0.439 -3.556
C 0.345 -0.518 -2.420
C -0.562 0.511 -2.179
C -1.420 0.464 -1.082
C -1.395 -0.617 -0.208
C -2.309 -0.679 0.984
O -1.620 -0.734 2.230
C -1.231 0.514 2.720
O -0.183 1.111 2.015
C 1.068 0.462 2.208
C 2.089 1.228 1.409
O 1.884 1.104 0.017
C -0.503 -1.659 -0.460
C 0.354 -1.607 -1.548
H 2.284 -0.067 -3.198
H 0.972 0.237 -4.334
H 1.489 -1.418 -4.001
H -0.591 1.363 -2.846
H -2.106 1.282 -0.901
H -2.989 0.178 0.980
H -2.906 -1.590 0.951
H -0.941 0.339 3.759
H -2.061 1.222 2.663
H 1.328 0.471 3.272
H 1.014 -0.572 1.860
H 3.083 0.830 1.615
H 2.067 2.278 1.718
H 0.945 1.232 -0.154
H -0.477 -2.508 0.211
H 1.050 -2.419 -1.722

Bonds of each atom but hydrogen, with their lengths:
C1: C2 1.501, H15 1.091, H16 1.089, H17 1.088
C2: C1 1.501, C3 1.393, C14 1.395
C3: C2 1.393, C4 1.393, H18 1.082
C4: C3 1.393, C5 1.390, H19 1.083
C5: C4 1.390, C6 1.503, C13 1.395
C6: C5 1.503, O7 1.425, H20 1.094, H21 1.090
O7: C6 1.425, C8 1.396
C8: O7 1.396, O9 1.397, H22 1.093, H23 1.092
O9: C8 1.397, C10 1.422
C10: O9 1.422, C11 1.506, H24 1.095, H25 1.092
C11: C10 1.506, O12 1.412, H26 1.090, H27 1.095
O12: C11 1.412, H28 0.963
C13: C5 1.395, C14 1.386, H29 1.082
C14: C2 1.395, C13 1.386, H30 1.084

Aromatic bonds: C2:C3, C2:C14, C3:C4, C4:C5, C5:C13, C13:C14

SMILES: Cc1ccc(COCOCCO)cc1


13
C3H7N3
N -2.542 0.733 -0.595
C -1.586 0.086 -0.500
C -0.349 -0.713 -0.339
N -0.240 -1.361 0.954
C 0.857 0.202 -0.545
N 0.862 1.232 0.486
H -0.351 -1.472 -1.122
H -1.081 -1.873 1.179
H -0.106 -0.645 1.658
H 1.745 -0.414 -0.425
H 0.838 0.593 -1.567
H 0.186 1.954 0.273
H 1.766 1.676 0.545

Bonds of each atom but hydrogen, with their lengths:
N1: C2 1.158
C2: N1 1.158, C3 1.481
C3: C2 1.481, N4 1.450, C5 1.528, H7 1.090
N4: C3 1.450, H8 1.010, H9 1.013
C5: C3 1.528, N6 1.457, H10 1.087, H11 1.094
N6: C5 1.457, H12 1.012, H13 1.009

Triple bond: N1#C2

C3 [C@H]: H7, N4, C5 anticlockwise seen from C2

SMILES: N#C[C@H](N)CN